**Tautomeric equilibria, computed (isolated molecules, 298.15 K, ±1.9 to 4 kJ/mol)**

| tautomer A | tautomer B | ΔH (A to B) (kJ/mol) | ΔG (A to B) (kJ/mol) | B at equilibrium (%) |
| --- | --- | --- | --- | --- |
| C#Cc1cc(=O)nc(C(C)(C)C)[nH]1 | C#Cc1cc(O)nc(C(C)(C)C)n1 | -28.5 | -27.2 | >99 |
| C#Cc1cc(=O)[nH]c(C(C)(C)C)n1 | C#Cc1cc(O)nc(C(C)(C)C)n1 | 4.3 | 5.0 | 12 |
| C#CC1=NC(C(C)(C)C)=NC(=O)C1 | C#Cc1cc(O)nc(C(C)(C)C)n1 | -88.6 | -85.2 | >99 |
| O=C(N=c1cccc[nH]1)c1cccc(OC(=O)c2ccccn2)c1 | O=C(Nc1ccccn1)c1cccc(OC(=O)c2ccccn2)c1 | -24.0 | -26.4 | >99 |
| O=C(Oc1cccc(C(O)=Nc2ccccn2)c1)c1ccccn1 | O=C(Nc1ccccn1)c1cccc(OC(=O)c2ccccn2)c1 | -18.7 | -20.8 | >99 |
| C[Si](C)(C)C1=CCC(=O)S1 | C[Si](C)(C)c1ccc(O)s1 | 16.2 | 16.8 | <1 |
| C=C(O)C(O)c1ccc([N+](=O)[O-])cc1 | CC(=O)C(O)c1ccc([N+](=O)[O-])cc1 | -57.2 | -59.5 | >99 |
| CC(O)=C(O)c1ccc([N+](=O)[O-])cc1 | CC(=O)C(O)c1ccc([N+](=O)[O-])cc1 | -30.8 | -33.0 | >99 |
| CC(O)C(=O)c1ccc([N+](=O)[O-])cc1 | CC(=O)C(O)c1ccc([N+](=O)[O-])cc1 | -3.5 | -6.1 | 92 |
| CS(=O)(=O)C(C=CC1CO1)=CO | CS(=O)(=O)C(C=O)C=CC1CO1 | 8.1 | 4.4 | 14 |
| Cc1ccc(-c2cc(C(C)C)[nH]n2)cc1 | Cc1ccc(-c2cc(C(C)C)n[nH]2)cc1 | -0.1 | -0.4 | 54 |
| C=CN1CC([N+](=O)[O-])C=C1O | C=CN1CC([N+](=O)[O-])CC1=O | -96.3 | -95.7 | >99 |
| C=CN1CC(=[N+]([O-])O)CC1=O | C=CN1CC([N+](=O)[O-])CC1=O | -40.6 | -39.6 | >99 |
| C=CN1CC(=[N+]([O-])O)C=C1O | C=CN1CC([N+](=O)[O-])CC1=O | -119.4 | -117.0 | >99 |
| C#CCC(=NC)NC(=C)O | C#CCC(=NC)NC(C)=O | -64.3 | -68.7 | >99 |
| C#CCC(N=C(C)O)=NC | C#CCC(=NC)NC(C)=O | -12.4 | -15.9 | >99 |
| C#CCC(=NC(C)=O)NC | C#CCC(=NC)NC(C)=O | 14.4 | 12.8 | <1 |
| C#CCC(=NC(=C)O)NC | C#CCC(=NC)NC(C)=O | -65.3 | -69.0 | >99 |
| O=[N+]([O-])c1ccc(C2=C(O)C2)cc1 | O=C1CC1c1ccc([N+](=O)[O-])cc1 | -68.1 | -66.4 | >99 |
| O=[N+]([O-])c1ccc(C2C=C2O)cc1 | O=C1CC1c1ccc([N+](=O)[O-])cc1 | -78.6 | -78.0 | >99 |
| COC1=CC(=C(O)OC)N=N1 | COC(=O)c1cc(OC)n[nH]1 | -136.5 | -137.4 | >99 |
| COC(=O)C1C=C(OC)N=N1 | COC(=O)c1cc(OC)n[nH]1 | -132.4 | -131.9 | >99 |
| COC(=O)c1cc(OC)[nH]n1 | COC(=O)c1cc(OC)n[nH]1 | -18.5 | -18.4 | >99 |
| C=C(O)Oc1cccnc1SC | CSc1ncccc1OC(C)=O | -103.8 | -105.7 | >99 |
| COC(=O)C1=CC(C(C)C)=CC(=C(C)C)N1 | COC(=O)c1cc(C(C)C)cc(C(C)C)n1 | -79.0 | -74.3 | >99 |